**Calculated tautomers (gas phase, 298.15 K, ±1.5 kJ/mol)**

tautomer A	tautomer B	ΔH (A to B) (kJ/mol)	ΔG (A to B) (kJ/mol)
CC(Br)C(=O)O	CC(Br)=C(O)O	91.4	89.8
O=C(O)CCOC(=O)O	O=C(O)OCC=C(O)O	73.2	78.5
C#CC1CCC(=O)CC1	C#CC1CC=C(O)CC1	39.7	39.5
CC(=O)CCCCF	C=C(O)CCCCF	53.2	59.8
CC(=O)CCCCF	CC(O)=CCCCF	35.7	41.7